**Calculated isomers (gas phase, 298.15 K)**

**C9H19NO3Si (±0.01 eV)**

{"isomer": "CO/C(COC(C)=O)=N/C[Si](C)(C)C", "enthalpy_above_the_lowest_of_these_ev": 0.000}
{"isomer": "CO/C(COC(C)=O)=N\\C[Si](C)(C)C", "enthalpy_above_the_lowest_of_these_ev": 0.140}

**C6H12N2O2 (±0.009 eV)**

{"isomer": "CC(=O)NC/C(O)=C/CN", "enthalpy_above_the_lowest_of_these_ev": 0.000}
{"isomer": "CC(=O)NC/C(O)=C\\CN", "enthalpy_above_the_lowest_of_these_ev": 0.069}

**C5H11NO2S2 (±0.02 eV)**

{"isomer": "NS(=O)(=O)[C@@H]1CCCCS1", "enthalpy_above_the_lowest_of_these_ev": 0.000}
{"isomer": "CN(C[S@@](C)=O)C(=O)CS", "enthalpy_above_the_lowest_of_these_ev": 0.843}

**C12H23NOS (±0.011 eV)**

{"isomer": "CC(C)[C@@]12CSCC[C@@H]1CCCNCO2", "enthalpy_above_the_lowest_of_these_ev": 0.000}
{"isomer": "CC(C)[C@@]12CSCC[C@H]1CCCNCO2", "enthalpy_above_the_lowest_of_these_ev": 0.019}